# Computed heats of reaction (isolated molecules, 298.15 K, ±0.03 eV)

reaction: ΔH (eV)
CCN1CC(F)CC1=O + C = CC + CN1CC(F)CC1=O: 0.182